Conformers, calculated (gas phase, atoms numbered as in the SMILES, hydrogens last, ±0.4 kJ/mol)

**N[P@H]Cc1ccc(F)cc1**

conformer: shape | ΔE (kJ/mol)
1: H11-N1-P2-C3 63°; N1-P2-C3-C4 -50°; P2-C3-C4-C5 -86° | 0.0
2: H11-N1-P2-C3 67°; N1-P2-C3-C4 -166°; P2-C3-C4-C5 -84° | 6.2
3: H11-N1-P2-C3 -98°; N1-P2-C3-C4 74°; P2-C3-C4-C5 -98° | 6.5
4: H11-N1-P2-C3 71°; N1-P2-C3-C4 76°; P2-C3-C4-C5 -93° | 7.6
5: H11-N1-P2-C3 71°; N1-P2-C3-C4 75°; P2-C3-C4-C5 -101° | 7.7

**C[C@H]1[C@H](O)CC[C@@H]1OC(F)(F)F**

1: C2-C3-O4-H18 -50°; C6-C7-O8-C9 146°; C7-O8-C9-F10 -66°; hydrogen bond O4-H···O8 2.13 Å | 0.0
2: C2-C3-O4-H18 72°; C6-C7-O8-C9 91°; C7-O8-C9-F10 -55° | 0.6
3: C2-C3-O4-H18 175°; C6-C7-O8-C9 92°; C7-O8-C9-F10 65° | 0.9
4: C2-C3-O4-H18 173°; C6-C7-O8-C9 155°; C7-O8-C9-F10 176° | 2.5
5: C2-C3-O4-H18 71°; C6-C7-O8-C9 154°; C7-O8-C9-F10 177° | 4.0

**C[C@H]1[C@H](OC(F)(F)F)CC[C@H]1O**

1: C2-C3-O4-C5 151°; C3-O4-C5-F6 -66°; C10-C11-O12-H23 -63° | 0.0
2: C2-C3-O4-C5 90°; C3-O4-C5-F6 62°; C10-C11-O12-H23 177° | 3.2
3: C2-C3-O4-C5 89°; C3-O4-C5-F6 -179°; C10-C11-O12-H23 -66° | 4.1
4: C2-C3-O4-C5 147°; C3-O4-C5-F6 -64°; C10-C11-O12-H23 -167° | 7.4
5: C2-C3-O4-C5 101°; C3-O4-C5-F6 -57°; C10-C11-O12-H23 -167° | 7.6

**C[C@H]1[C@@H](O)CC[C@H]1OC(F)(F)F**

1: C2-C3-O4-H18 55°; C6-C7-O8-C9 -101°; C7-O8-C9-F10 176°; hydrogen bond O4-H···O8 2.16 Å | 0.0
2: C2-C3-O4-H18 -57°; C6-C7-O8-C9 -94°; C7-O8-C9-F10 175° | 4.9
3: C2-C3-O4-H18 64°; C6-C7-O8-C9 -155°; C7-O8-C9-F10 61° | 9.3
4: C2-C3-O4-H18 179°; C6-C7-O8-C9 -104°; C7-O8-C9-F10 56° | 10.0
5: C2-C3-O4-H18 -172°; C6-C7-O8-C9 -88°; C7-O8-C9-F10 56° | 10.8

**C[C@@H]1[C@H](OC(F)(F)F)CC[C@H]1O**

1: C2-C3-O4-C5 147°; C3-O4-C5-F6 178°; C10-C11-O12-H23 -73° | 0.0
2: C2-C3-O4-C5 154°; C3-O4-C5-F6 -64°; C10-C11-O12-H23 -60° | 1.4
3: C2-C3-O4-C5 146°; C3-O4-C5-F6 57°; C10-C11-O12-H23 53° | 2.4
4: C2-C3-O4-C5 87°; C3-O4-C5-F6 62°; C10-C11-O12-H23 43° | 9.7